**Deprotonation enthalpies (computed, isolated molecules, 298.15 K, ±0.5 kcal/mol)**

O=C(CC1CO1)NO

| ion formed | atom | deprotonation enthalpy (kcal/mol) |
| --- | --- | --- |
| O=C(CC1CO1)[N-]O | N | 339.8 |
| O=C(CC1CO1)N[O-] | O | 350.4 |
| O=C([CH-]C1CO1)NO | C | 355.6 |

O=[N+]([O-])CCCO

| ion formed | atom | deprotonation enthalpy (kcal/mol) |
| --- | --- | --- |
| O=[N+]([O-])[CH-]CCO | C | 345.5 |
| O=[N+]([O-])CCC[O-] | O | 362.8 |

COC(=O)C(Cl)Cl

| ion formed | atom | deprotonation enthalpy (kcal/mol) |
| --- | --- | --- |
| COC(=O)[C-](Cl)Cl | C | 355.1 |

CN(C=O)CCCO

| ion formed | atom | deprotonation enthalpy (kcal/mol) |
| --- | --- | --- |
| CN(C=O)CCC[O-] | O | 369.9 |

NNc1ccoc1

| ion formed | atom | deprotonation enthalpy (kcal/mol) |
| --- | --- | --- |
| N[N-]c1ccoc1 | N | 369.7 |
| [NH-]Nc1ccoc1 | N | 385.8 |

O=[N+]([O-])C1CCCC1O

| ion formed | atom | deprotonation enthalpy (kcal/mol) |
| --- | --- | --- |
| O=[N+]([O-])[C-]1CCCC1O | C | 344.5 |
| O=[N+]([O-])C1CCCC1[O-] | O | 357.4 |

Nc1ccnc(S)c1

| ion formed | atom | deprotonation enthalpy (kcal/mol) |
| --- | --- | --- |
| Nc1ccnc([S-])c1 | S | 342.5 |
| [NH-]c1ccnc(S)c1 | N | 353.0 |

Sc1nccc(Cl)n1

| ion formed | atom | deprotonation enthalpy (kcal/mol) |
| --- | --- | --- |
| [S-]c1nccc(Cl)n1 | S | 332.7 |

CC=C(O)CCC

| ion formed | atom | deprotonation enthalpy (kcal/mol) |
| --- | --- | --- |
| CC=C([O-])CCC | O | 356.0 |

NC1NC(=O)C1CCl

| ion formed | atom | deprotonation enthalpy (kcal/mol) |
| --- | --- | --- |
| NC1[N-]C(=O)C1CCl | N | 349.3 |